**Computed conformers (gas phase, atoms numbered as in the SMILES, hydrogens last, machine-learned potential, ±0.4 kJ/mol)**

COC[Si@@](C)(C#Cc1ncsn1)[C@@H](C)CO:

conformer: shape | ΔE (kJ/mol)
- 1: C1-O2-C3-Si4 180°; O2-C3-Si4-C5 82°; C3-Si4-C13-C14 -178°; Si4-C13-C15-O16 55°; C13-C15-O16-H32 22°; hydrogen bond O16-H···O2 2.02 Å | 0.00
- 2: C1-O2-C3-Si4 92°; O2-C3-Si4-C5 -177°; C3-Si4-C13-C14 -176°; Si4-C13-C15-O16 71°; C13-C15-O16-H32 -75°; hydrogen bond O16-H···O2 1.84 Å | 0.71
- 3: C1-O2-C3-Si4 -178°; O2-C3-Si4-C5 65°; C3-Si4-C13-C14 83°; Si4-C13-C15-O16 -56°; C13-C15-O16-H32 168° | 4.42
- 4: C1-O2-C3-Si4 -180°; O2-C3-Si4-C5 64°; C3-Si4-C13-C14 -51°; Si4-C13-C15-O16 172°; C13-C15-O16-H32 176° | 6.82
- 5: C1-O2-C3-Si4 -178°; O2-C3-Si4-C5 62°; C3-Si4-C13-C14 -66°; Si4-C13-C15-O16 57°; C13-C15-O16-H32 -162° | 7.80

CO[C@@H]1[C@@](C)(F)[C@]1(Cl)Cc1cscc1NS(=O)(=O)c1ncn[nH]1:

- 1: C1-O2-C3-C4 -87°; C4-C7-C9-C10 -155°; C7-C9-C10-C11 86°; C13-C14-N15-S16 69°; C14-N15-S16-O17 173° | 0.00
- 2: C1-O2-C3-C4 156°; C4-C7-C9-C10 66°; C7-C9-C10-C11 35°; C13-C14-N15-S16 96°; C14-N15-S16-O17 52° | 2.17
- 3: C1-O2-C3-C4 -98°; C4-C7-C9-C10 -170°; C7-C9-C10-C11 -117°; C13-C14-N15-S16 8°; C14-N15-S16-O17 37°; hydrogen bond N15-H···O2 1.81 Å | 3.20
- 4: C1-O2-C3-C4 -87°; C4-C7-C9-C10 67°; C7-C9-C10-C11 41°; C13-C14-N15-S16 96°; C14-N15-S16-O17 -173° | 7.18
- 5: C1-O2-C3-C4 160°; C4-C7-C9-C10 83°; C7-C9-C10-C11 -92°; C13-C14-N15-S16 15°; C14-N15-S16-O17 -50° | 13.09

CO[C@@H]1[C@](C)(F)[C@]1(Cl)Cc1cscc1NS(=O)(=O)c1ncn[nH]1:

- 1: C1-O2-C3-C4 -80°; C4-C7-C9-C10 -154°; C7-C9-C10-C11 87°; C13-C14-N15-S16 68°; C14-N15-S16-O17 -55° | 0.00
- 2: C1-O2-C3-C4 155°; C4-C7-C9-C10 70°; C7-C9-C10-C11 76°; C13-C14-N15-S16 70°; C14-N15-S16-O17 -54° | 0.47
- 3: C1-O2-C3-C4 158°; C4-C7-C9-C10 81°; C7-C9-C10-C11 -86°; C13-C14-N15-S16 -48°; C14-N15-S16-O17 -29° | 11.85
- 4: C1-O2-C3-C4 156°; C4-C7-C9-C10 70°; C7-C9-C10-C11 73°; C13-C14-N15-S16 90°; C14-N15-S16-O17 171° | 12.54

CC[C@@H]1CCCCC[C@]1(Br)P(C)C:

- 1: C1-C2-C3-C4 -72°; C8-C9-P11-C12 154° | 0.00
- 2: C1-C2-C3-C4 -73°; C8-C9-P11-C12 38° | 6.51
- 3: C1-C2-C3-C4 -75°; C8-C9-P11-C12 49° | 9.22
- 4: C1-C2-C3-C4 -165°; C8-C9-P11-C12 152° | 13.01
- 5: C1-C2-C3-C4 -116°; C8-C9-P11-C12 61° | 14.94

CC(=O)O[C@@H](C[SiH3])C(F)F:

- 1: C1-C2-O4-C5 -178°; C2-O4-C5-C6 158°; O4-C5-C6-Si7 -54°; O4-C5-C8-F9 -64° | 0.00
- 2: C1-C2-O4-C5 -177°; C2-O4-C5-C6 156°; O4-C5-C6-Si7 -177°; O4-C5-C8-F9 -70° | 2.89
- 3: C1-C2-O4-C5 180°; C2-O4-C5-C6 84°; O4-C5-C6-Si7 -174°; O4-C5-C8-F9 62° | 4.38
- 4: C1-C2-O4-C5 -177°; C2-O4-C5-C6 158°; O4-C5-C6-Si7 59°; O4-C5-C8-F9 -62° | 5.92
- 5: C1-C2-O4-C5 -177°; C2-O4-C5-C6 79°; O4-C5-C6-Si7 51°; O4-C5-C8-F9 -66° | 6.14

CO[C@@H](O)C(=O)OCC(C)(C)C:

- 1: C1-O2-C3-O4 65°; O2-C3-O4-H17 87°; O2-C3-C5-O6 -102°; C3-C5-O7-C8 -176°; C5-O7-C8-C9 177°; hydrogen bond O4-H···O6 2.15 Å | 0.00
- 2: C1-O2-C3-O4 66°; O2-C3-O4-H17 86°; O2-C3-C5-O6 -99°; C3-C5-O7-C8 -177°; C5-O7-C8-C9 -179°; hydrogen bond O4-H···O6 2.16 Å | 0.05
- 3: C1-O2-C3-O4 -53°; O2-C3-O4-H17 101°; O2-C3-C5-O6 -101°; C3-C5-O7-C8 -175°; C5-O7-C8-C9 111°; hydrogen bond O4-H···O6 2.11 Å | 5.02
- 4: C1-O2-C3-O4 -62°; O2-C3-O4-H17 111°; O2-C3-C5-O6 -116°; C3-C5-O7-C8 -179°; C5-O7-C8-C9 -108°; hydrogen bond O4-H···O6 2.04 Å | 6.65
- 5: C1-O2-C3-O4 69°; O2-C3-O4-H17 70°; O2-C3-C5-O6 98°; C3-C5-O7-C8 177°; C5-O7-C8-C9 178° | 7.71